# Computed binding of pairs of molecules (gas phase, best geometry found, against the relaxed molecules far apart, from a machine-learned potential, ±0.1 kcal/mol)

pair                    energy gained on contact (kcal/mol)  closest contact
CN(C)[C@@H](O)S with C  0.2                                  H···H 2.58 Å

20
CN(C)[C@@H](O)S and C, energy gained on contact 0.2 kcal/mol
C 0.644 -1.371 0.217
N -0.325 -0.358 -0.184
C -1.188 -0.048 0.953
C -1.128 -0.765 -1.316
O -2.014 0.245 -1.685
S -0.007 -1.194 -2.703
H 1.170 -1.009 1.097
H 0.164 -2.328 0.469
H 1.373 -1.545 -0.568
H -0.573 0.352 1.756
H -1.709 -0.942 1.324
H -1.928 0.693 0.670
H -1.755 -1.637 -1.095
H -1.475 1.007 -1.924
H -1.021 -1.446 -3.537
C 1.953 2.068 1.304
H 1.341 1.591 0.542
H 2.434 1.309 1.915
H 2.715 2.681 0.830
H 1.329 2.696 1.935